Computed reaction enthalpies from bond strengths (isolated molecules, 298.15 K, bond dissociation enthalpies in kJ/mol, ±3 kJ/mol):

CC(C)c1cccc(C(=O)CN(C)C)c1 + methane (C) → Cc1cccc(C(C)C)c1 + CN(C)CC=O
Broken: C-C in CC(C)c1cccc(C(=O)CN(C)C)c1 402.7, C-H in methane (C) 438.0
Formed: C-C in Cc1cccc(C(C)C)c1 430.2, C-H in CN(C)CC=O 366.9
ΔH = 840.7 - 797.1 = 43.6 kJ/mol